Calculated forces (±0.2 kcal/mol/Å), one bond to hydrogen stretched or pressed. Atoms in the order of the SMILES, hydrogens last

molecule,bond,relaxed length (Å),length (Å),"force on H, away from its neighbour (kcal/mol/Å)",energy above the relaxed shape (kcal/mol)
Nc1ccc(C#[N+][O-])cc1,C3–H13,1.082,1.407,-109.4,24.0
O=C(CC(=O)C(=O)O)Oc1ccccc1,C3–H17,1.089,0.957,147.7,8.4